Effects of one substituent, calculated (gas phase, 298.15 K, machine-learned potential, ±0.5 kcal/mol)

Bond dissociation enthalpy

substituent: molecule; product; bond dissociation enthalpy (kcal/mol)
vinyl: C=CCC(=O)CC(=O)O; [CH2]C=C + O=[C]CC(=O)O; 70.1
2-thienyl: O=C(O)CC(=O)Cc1cccs1; O=[C]CC(=O)O + [CH2]c1cccs1; 71.0
4-(trifluoromethyl)phenyl: O=C(O)CC(=O)Cc1ccc(C(F)(F)F)cc1; O=[C]CC(=O)O + [CH2]c1ccc(C(F)(F)F)cc1; 73.2
ethynyl: C#CCC(=O)CC(=O)O; C#C[CH2] + O=[C]CC(=O)O; 73.4
phenyl: O=C(O)CC(=O)Cc1ccccc1; O=[C]CC(=O)O + [CH2]c1ccccc1; 73.6
cyano: N#CCC(=O)CC(=O)O; [CH2]C#N + O=[C]CC(=O)O; 76.6
formyl: O=CCC(=O)CC(=O)O; [CH2]C=O + O=[C]CC(=O)O; 77.4
dimethylamino: CN(C)CC(=O)CC(=O)O; [CH2]N(C)C + O=[C]CC(=O)O; 77.8
methylthio: CSCC(=O)CC(=O)O; [CH2]SC + O=[C]CC(=O)O; 78.3
amino: NCC(=O)CC(=O)O; [CH2]N + O=[C]CC(=O)O; 78.6
mercapto: O=C(O)CC(=O)CS; O=[C]CC(=O)O + [CH2]S; 78.7
acetamido: CC(=O)NCC(=O)CC(=O)O; [CH2]NC(C)=O + O=[C]CC(=O)O; 79.3
acetyl: CC(=O)CC(=O)CC(=O)O; [CH2]C(C)=O + O=[C]CC(=O)O; 79.9
carboxy: O=C(O)CC(=O)CC(=O)O; [CH2]C(=O)O + O=[C]CC(=O)O; 80.5
methoxycarbonyl: COC(=O)CC(=O)CC(=O)O; [CH2]C(=O)OC + O=[C]CC(=O)O; 80.9
nitro: O=C(O)CC(=O)C[N+](=O)[O-]; O=[C]CC(=O)O + [CH2][N+](=O)[O-]; 81.4
methoxy: COCC(=O)CC(=O)O; [CH2]OC + O=[C]CC(=O)O; 81.4
chloro: O=C(O)CC(=O)CCl; O=[C]CC(=O)O + [CH2]Cl; 81.7
carbamoyl: NC(=O)CC(=O)CC(=O)O; [CH2]C(N)=O + O=[C]CC(=O)O; 82.2
cyclopropyl: O=C(O)CC(=O)CC1CC1; O=[C]CC(=O)O + [CH2]C1CC1; 82.5
hydroxy: O=C(O)CC(=O)CO; O=[C]CC(=O)O + [CH2]O; 83.0
bromo: O=C(O)CC(=O)CBr; O=[C]CC(=O)O + [CH2]Br; 83.0
acetoxy: CC(=O)OCC(=O)CC(=O)O; [CH2]OC(C)=O + O=[C]CC(=O)O; 83.7
fluoro: O=C(O)CC(=O)CF; O=[C]CC(=O)O + [CH2]F; 84.7
trifluoromethyl: O=C(O)CC(=O)CC(F)(F)F; O=[C]CC(=O)O + [CH2]C(F)(F)F; 85.3
tert-butyl: CC(C)(C)CC(=O)CC(=O)O; [CH2]C(C)(C)C + O=[C]CC(=O)O; 85.3
methyl: CCC(=O)CC(=O)O; [CH2]C + O=[C]CC(=O)O; 85.3
ethyl: CCCC(=O)CC(=O)O; [CH2]CC + O=[C]CC(=O)O; 85.8
H: CC(=O)CC(=O)O; [CH3] + O=[C]CC(=O)O; 86.0
isopropyl: CC(C)CC(=O)CC(=O)O; [CH2]C(C)C + O=[C]CC(=O)O; 86.0
propargyl: C#CCCC(=O)CC(=O)O; C#CC[CH2] + O=[C]CC(=O)O; 86.1
benzyl: O=C(O)CC(=O)CCc1ccccc1; O=[C]CC(=O)O + [CH2]Cc1ccccc1; 86.9
2-hydroxyethyl: O=C(O)CC(=O)CCCO; O=[C]CC(=O)O + [CH2]CCO; 87.1
aminomethyl: NCCC(=O)CC(=O)O; [CH2]CN + O=[C]CC(=O)O; 87.1
hydroxymethyl: O=C(O)CC(=O)CCO; O=[C]CC(=O)O + [CH2]CO; 87.5
methylsulfonyl: CS(=O)(=O)CC(=O)CC(=O)O; [CH2]S(C)(=O)=O + O=[C]CC(=O)O; 87.6

Oxidation of the sulfur atom with hydrogen peroxide with OO

substituent: molecule; product; reaction enthalpy (kcal/mol)
carbamoyl: NC(=O)CSCF; NC(=O)CS(=O)CF + O; -48.8
mercapto: FCSCS; O=S(CF)CS + O; -48.5
phenyl: FCSCc1ccccc1; O=S(CF)Cc1ccccc1 + O; -48.0
hydroxy: OCSCF; O=S(CO)CF + O; -47.9
methyl: CCSCF; CCS(=O)CF + O; -47.8
H: CSCF; CS(=O)CF + O; -47.7
acetamido: CC(=O)NCSCF; CC(=O)NCS(=O)CF + O; -47.6
cyclopropyl: FCSCC1CC1; O=S(CF)CC1CC1 + O; -47.5
aminomethyl: NCCSCF; NCCS(=O)CF + O; -47.4
ethyl: CCCSCF; CCCS(=O)CF + O; -47.4
hydroxymethyl: OCCSCF; O=S(CF)CCO + O; -47.4
amino: NCSCF; NCS(=O)CF + O; -47.4
isopropyl: CC(C)CSCF; CC(C)CS(=O)CF + O; -47.3
tert-butyl: CC(C)(C)CSCF; CC(C)(C)CS(=O)CF + O; -47.2
ethynyl: C#CCSCF; C#CCS(=O)CF + O; -47.1
acetyl: CC(=O)CSCF; CC(=O)CS(=O)CF + O; -47.1
benzyl: FCSCCc1ccccc1; O=S(CF)CCc1ccccc1 + O; -46.9
carboxy: O=C(O)CSCF; O=C(O)CS(=O)CF + O; -46.6
propargyl: C#CCCSCF; C#CCCS(=O)CF + O; -46.6
methoxycarbonyl: COC(=O)CSCF; COC(=O)CS(=O)CF + O; -46.0
vinyl: C=CCSCF; C=CCS(=O)CF + O; -45.9
cyano: N#CCSCF; N#CCS(=O)CF + O; -45.9
dimethylamino: CN(C)CSCF; CN(C)CS(=O)CF + O; -45.7
bromo: FCSCBr; O=S(CF)CBr + O; -45.3
chloro: FCSCCl; O=S(CF)CCl + O; -45.1
formyl: O=CCSCF; O=CCS(=O)CF + O; -45.0
methylsulfonyl: CS(=O)(=O)CSCF; CS(=O)(=O)CS(=O)CF + O; -44.8
methoxy: COCSCF; COCS(=O)CF + O; -44.6
trifluoromethyl: FCSCC(F)(F)F; O=S(CF)CC(F)(F)F + O; -43.6
acetoxy: CC(=O)OCSCF; CC(=O)OCS(=O)CF + O; -43.3
nitro: O=[N+]([O-])CSCF; O=[N+]([O-])CS(=O)CF + O; -42.7
fluoro: FCSCF; O=S(CF)CF + O; -42.5